**Interaction energies, calculated (gas phase, molecules kept rigid in the shapes that they have in contact, zero with the same shapes far apart, machine-learned potential, ±0.1 kcal/mol)**

CCC(F)F and C1CO1, C···O

distance (Å),energy (kcal/mol)
2.70,-1.7
2.90,-3.9
3.10,-4.4
3.30,-4.2
3.50,-3.7
3.80,-2.8
4.10,-2.1
4.60,-1.3
5.10,-0.9
6.10,-0.4
7.10,-0.2
9.10,-0.1

Cn1cccc1 and CCl, C···Cl

distance (Å),energy (kcal/mol)
3.12,-2.2
3.32,-4.5
3.52,-5.0
3.72,-4.7
3.92,-4.1
4.22,-3.2
4.52,-2.4
5.02,-1.5
5.52,-1.0
6.52,-0.4
7.52,-0.2
9.52,-0.1